Bond strengths, calculated (gas phase, 298.15 K, some bonds left out, machine-learned potential, ±0.5 kcal/mol):

CC(=O)C1CN(C(F)(F)F)CCO1:

bond: radicals formed, bond dissociation enthalpy (kcal/mol)
C-F: CC(=O)C1CN([C](F)F)CCO1 + fluorine atom ([F]), 125.3
C-H: CC(=O)C1CN(C(F)(F)F)C[CH]O1 + hydrogen atom ([H]), 98.1
C-N: CC(=O)C1C[N]CCO1 + F[C](F)F, 96.5
C-H: CC(=O)C1CN(C(F)(F)F)[CH]CO1 + hydrogen atom ([H]), 96.3
C-H: CC(=O)C1[CH]N(C(F)(F)F)CCO1 + hydrogen atom ([H]), 96.3
C-H: [CH2]C(=O)C1CN(C(F)(F)F)CCO1 + hydrogen atom ([H]), 95.6
C-C: methyl radical ([CH3]) + O=[C]C1CN(C(F)(F)F)CCO1, 86.5
C-C: acetyl radical (C[C]=O) + FC(F)(F)N1C[CH]OCC1, 81.0

CC(=O)C1CN(C(N)=O)CCO1:

N-H: CC(=O)C1CN(C([NH])=O)CCO1 + hydrogen atom ([H]), 107.4
C-H: CC(=O)C1CN(C(N)=O)C[CH]O1 + hydrogen atom ([H]), 95.6
C-N: CC(=O)C1CN([C]=O)CCO1 + amino radical ([NH2]), 95.6
C-H: [CH2]C(=O)C1CN(C(N)=O)CCO1 + hydrogen atom ([H]), 95.4
C-H: CC(=O)C1CN(C(N)=O)[CH]CO1 + hydrogen atom ([H]), 94.0
C-H: CC(=O)C1[CH]N(C(N)=O)CCO1 + hydrogen atom ([H]), 92.6
C-N: CC(=O)C1C[N]CCO1 + N[C]=O, 89.2
C-C: methyl radical ([CH3]) + NC(=O)N1CCOC([C]=O)C1, 85.8
C-H: CC(=O)[C]1CN(C(N)=O)CCO1 + hydrogen atom ([H]), 84.7
C-C: acetyl radical (C[C]=O) + NC(=O)N1C[CH]OCC1, 81.1

CC(=O)C1CN(C=O)CCO1:

C-H: CC(=O)C1CN(C=O)C[CH]O1 + hydrogen atom ([H]), 98.7
C-H: CC(=O)C1[CH]N(C=O)CCO1 + hydrogen atom ([H]), 96.3
C-H: [CH2]C(=O)C1CN(C=O)CCO1 + hydrogen atom ([H]), 95.6
C-H: CC(=O)C1CN(C=O)[CH]CO1 + hydrogen atom ([H]), 95.2
C-H: CC(=O)C1CN([C]=O)CCO1 + hydrogen atom ([H]), 94.8
C-N: CC(=O)C1C[N]CCO1 + formyl radical ([CH]=O), 94.0
C-C: methyl radical ([CH3]) + O=[C]C1CN(C=O)CCO1, 86.6
C-H: CC(=O)[C]1CN(C=O)CCO1 + hydrogen atom ([H]), 85.6
C-C: acetyl radical (C[C]=O) + O=CN1C[CH]OCC1, 81.2